Distorted molecules: computed positions (Å) and forces (eV/Å, ±0.009); atoms in the order of the SMILES, hydrogens last

C[C@](N)(O)S(C)(=O)=O

Energy above the relaxed shape: 0.234 eV

Positions:
C1 0.067 1.126 1.266
C2 0.245 -0.192 0.662
N3 -0.192 -1.234 1.545
O4 1.596 -0.413 0.249
S5 -0.715 -0.378 -0.867
C6 0.145 0.483 -2.112
O7 -0.678 -1.796 -1.218
O8 -2.000 0.202 -0.701
H9 -1.020 1.337 1.415
H10 0.446 1.929 0.597
H11 0.597 1.167 2.247
H12 -0.374 -2.102 0.980
H13 -0.975 -0.988 2.114
H14 1.900 -1.126 0.793
H15 1.164 0.113 -2.183
H16 0.188 1.561 -1.823
H17 -0.469 0.376 -3.023

Forces:
C1 -0.632 2.212 0.762
C2 0.555 -1.362 -0.124
N3 0.774 -1.366 -1.246
O4 -0.825 0.622 -0.074
S5 0.028 -2.335 -1.113
C6 0.187 1.437 -0.096
O7 0.295 1.152 0.488
O8 -0.902 0.794 0.384
H9 0.860 -0.204 -0.006
H10 -0.068 -0.551 0.538
H11 -0.347 0.005 -0.810
H12 0.013 1.118 0.913
H13 -0.409 0.137 0.074
H14 0.327 -0.609 0.423
H15 -0.187 -0.193 -0.234
H16 -0.141 -0.789 -0.268
H17 0.468 -0.071 0.392

C#CC/C=C/C=C/CO

Energy above the relaxed shape: 0.403 eV

Positions:
C1 -0.520 3.600 1.655
C2 -0.889 2.479 2.036
C3 -1.293 1.151 2.434
C4 -0.978 0.066 1.484
C5 -0.307 0.188 0.367
C6 -0.006 -0.913 -0.499
C7 0.646 -0.801 -1.732
C8 0.990 -1.988 -2.575
O9 2.430 -2.116 -2.713
H10 -0.147 4.562 1.404
H11 -2.425 1.259 2.610
H12 -0.877 0.952 3.460
H13 -1.292 -0.937 1.834
H14 -0.003 1.155 0.009
H15 -0.335 -1.928 -0.202
H16 1.012 0.160 -2.005
H17 0.532 -2.869 -2.119
H18 0.587 -1.835 -3.568
H19 2.840 -2.156 -1.878

Forces:
C1 -0.868 -2.892 1.075
C2 1.479 3.363 -1.292
C3 -1.756 0.678 1.673
C4 -0.807 -1.322 1.775
C5 0.528 0.256 -1.477
C6 1.042 -1.200 -2.581
C7 -1.210 -0.733 2.933
C8 0.685 0.536 0.744
O9 -1.504 -0.021 -1.866
H10 -0.079 0.038 -0.060
H11 1.361 -0.589 -0.235
H12 -0.287 -0.013 -0.936
H13 0.187 0.612 -0.367
H14 0.136 0.386 0.088
H15 0.171 0.666 -0.072
H16 0.221 0.624 -0.441
H17 0.159 -0.129 -0.195
H18 0.195 -0.233 -0.320
H19 0.344 -0.028 1.554